Computed geometry and vibrations (gas phase, Å, at the energy minimum)

c1cnc(OCN2CNCC[C@H]3CCCC[C@H]32)cn1, C14H22N4O:

41
c1cnc(OCN2CNCC[C@H]3CCCC[C@H]32)cn1
C -1.46 0.89 1.20
C 3.85 -1.12 -3.58
H -1.83 1.45 0.34
C -0.19 0.14 0.76
N 2.81 -1.13 -2.72
C -3.47 -0.53 0.52
C 2.02 -0.08 -2.75
H 1.30 0.02 3.90
H 1.58 1.23 2.66
H -1.43 -1.43 -1.97
C 0.50 -0.50 1.96
H 1.61 -1.26 -0.43
N -0.42 -0.89 -0.27
C -0.41 1.28 3.48
H 0.48 0.91 0.36
H -0.15 -1.28 2.37
C -1.08 1.92 2.27
C 0.84 0.52 3.05
H 1.41 -1.01 1.63
H -2.22 -0.87 2.24
C 2.25 1.00 -3.63
H -3.88 0.33 -0.02
H -3.25 0.55 2.35
C -1.65 -0.84 -1.08
O 0.97 0.01 -1.94
N 3.26 1.00 -4.48
H 0.60 -2.01 -1.68
C 0.73 -1.13 -1.05
H -1.10 0.59 3.97
H 4.90 -0.08 -5.13
C -2.61 -0.02 1.67
H 1.57 1.85 -3.63
N -2.82 -1.39 -0.45
H -1.89 0.17 -1.42
H -4.33 -1.08 0.92
H 4.50 -1.98 -3.56
H -0.15 2.04 4.21
C 4.07 -0.07 -4.45
H -0.39 2.64 1.83
H -1.97 2.47 2.56
H -2.57 -2.28 -0.02

Harmonic vibrations (cm^-1): 23, 31, 38, 84, 110, 151, 167, 172, 212, 226, 275, 303, 308, 332, 371, 388, 413, 429, 442, 474, 496, 519, 537, 547, 574, 614, 635, 715, 746, 768, 788, 815, 851, 854, 862, 876, 888, 912, 917, 932, 938, 964, 978, 986, 999, 1014, 1022, 1046, 1059, 1066, 1080, 1098, 1101, 1114, 1154, 1163, 1186, 1195, 1208, 1215, 1226, 1233, 1263, 1276, 1284, 1302, 1316, 1329, 1333, 1337, 1349, 1362, 1364, 1371, 1386, 1386, 1392, 1394, 1403, 1412, 1426, 1433, 1458, 1477, 1489, 1492, 1496, 1498, 1501, 1504, 1510, 1515, 1521, 1585, 1630, 2972, 3012, 3018, 3020, 3023, 3024, 3029, 3034, 3042, 3069, 3072, 3076, 3078, 3080, 3082, 3085, 3090, 3143, 3185, 3188, 3207, 3524
Zero-point energy: 226.8 kcal/mol
Entropy at 298.15 K (vibrations below 60 cm^-1 counted as 60): 533.8 J/(mol K)
Rotational constants (GHz): 0.711, 0.193, 0.171

c1cnc(S[C@H]2C[C@H]3OCC[C@@H]3SCS2)cn1, C11H14N2OS3:

31
c1cnc(S[C@H]2C[C@H]3OCC[C@@H]3SCS2)cn1
H 2.09 2.01 -1.21
H -0.99 -3.66 -3.41
C -1.61 -0.04 -4.13
S 1.42 -0.22 -0.82
C -0.24 -0.63 -0.21
H 0.15 0.92 5.24
C 1.70 1.09 3.68
C 1.44 1.54 -0.47
H 0.43 1.92 -0.62
O -0.46 0.25 3.42
H -0.92 0.13 -0.58
C -1.09 -1.64 -2.62
C 1.50 0.71 2.20
N -1.30 -0.36 -2.87
S -0.72 -2.19 -0.99
H 2.07 -0.18 1.95
S 2.09 2.06 1.15
C 0.26 1.19 4.19
H 2.25 2.02 3.81
C -0.37 -0.81 1.30
H 0.26 -1.64 1.64
N -1.50 -2.30 -4.88
H 2.23 0.30 4.20
H -0.51 1.31 1.66
C -1.72 -1.00 -5.13
H -1.97 -0.73 -6.14
H -1.78 1.00 -4.35
C -0.01 0.43 2.08
H -0.14 2.20 4.03
H -1.41 -1.07 1.52
C -1.18 -2.61 -3.63

Harmonic vibrations (cm^-1): 27, 34, 43, 80, 103, 137, 156, 179, 201, 224, 236, 251, 292, 320, 348, 389, 411, 436, 447, 484, 528, 612, 627, 641, 671, 678, 762, 762, 775, 778, 799, 844, 850, 875, 920, 948, 955, 984, 1003, 1022, 1026, 1055, 1068, 1078, 1083, 1122, 1138, 1155, 1156, 1182, 1187, 1208, 1210, 1221, 1230, 1256, 1272, 1287, 1309, 1313, 1330, 1341, 1367, 1388, 1417, 1418, 1444, 1485, 1493, 1495, 1522, 1563, 1608, 2968, 3010, 3040, 3056, 3070, 3075, 3092, 3096, 3121, 3123, 3135, 3175, 3183, 3202
Zero-point energy: 152.4 kcal/mol
Entropy at 298.15 K (vibrations below 60 cm^-1 counted as 60): 530.8 J/(mol K)
Rotational constants (GHz): 0.875, 0.182, 0.164

c1cnc(S[C@H]2CC[C@H](C[C@H]3CCCCO3)C2)cn1, C15H22N2OS:

41
c1cnc(S[C@H]2CC[C@H](C[C@H]3CCCCO3)C2)cn1
H -0.92 1.00 -1.46
H -0.34 -2.63 -1.51
H 3.65 -1.63 2.19
H 0.43 -2.35 0.77
H 2.63 2.25 1.98
C 3.54 -0.42 3.97
C 2.94 -1.42 3.00
C -0.38 -1.71 0.43
C 3.76 0.91 3.25
H 0.89 -0.46 -0.75
C 2.46 1.36 2.58
N -3.62 1.37 -5.58
H -2.20 -0.10 -5.81
O 1.72 -0.94 2.45
H 4.11 1.67 3.95
C 0.09 -0.32 -0.02
H -4.86 2.33 -2.62
C -1.15 0.21 -0.74
C -4.26 1.78 -3.33
C -1.80 -1.02 -1.41
H 0.68 1.62 0.64
H -2.87 -1.04 -1.22
C -2.80 0.45 -5.10
H 2.70 -2.36 3.49
H 2.86 -0.28 4.81
C -2.71 0.18 -3.72
H 4.53 0.79 2.49
C 0.58 0.62 1.07
H -1.79 -3.06 -0.60
C -1.09 -2.25 -0.81
H -1.85 0.63 -0.01
N -3.44 0.85 -2.83
H 1.71 1.59 3.34
S -1.60 -1.08 -3.20
H 4.48 -0.81 4.36
H -1.08 -1.60 1.26
C -4.36 2.04 -4.69
H -5.03 2.80 -5.07
H -0.17 0.68 1.87
H 2.64 0.04 0.90
C 1.91 0.25 1.69

Harmonic vibrations (cm^-1): 9, 20, 28, 56, 75, 78, 92, 158, 172, 199, 223, 237, 252, 297, 305, 345, 389, 412, 415, 452, 475, 478, 487, 499, 570, 591, 625, 626, 719, 763, 777, 806, 825, 842, 846, 866, 880, 900, 925, 940, 946, 949, 953, 980, 981, 997, 1017, 1021, 1049, 1066, 1072, 1091, 1106, 1114, 1127, 1140, 1149, 1153, 1161, 1190, 1203, 1211, 1217, 1236, 1237, 1275, 1276, 1280, 1293, 1307, 1308, 1311, 1315, 1333, 1349, 1351, 1367, 1378, 1385, 1389, 1403, 1415, 1419, 1426, 1470, 1479, 1482, 1487, 1492, 1493, 1498, 1507, 1510, 1558, 1609, 2938, 2974, 2994, 3017, 3021, 3029, 3029, 3036, 3037, 3039, 3064, 3080, 3083, 3090, 3099, 3103, 3106, 3116, 3132, 3172, 3181, 3202
Zero-point energy: 222.6 kcal/mol
Entropy at 298.15 K (vibrations below 60 cm^-1 counted as 60): 568.8 J/(mol K)
Rotational constants (GHz): 0.996, 0.117, 0.111

c1cnc(S[C@H]2CC[C@H](C[C@@H]3CCCCO3)C2)cn1, C15H22N2OS:

41
c1cnc(S[C@H]2CC[C@H](C[C@@H]3CCCCO3)C2)cn1
C 0.49 0.66 3.00
N 4.07 -3.07 -0.94
C 1.10 0.19 1.69
H 1.44 -1.77 -2.56
H -1.49 -0.77 -2.73
H -2.60 -1.68 0.77
H 0.37 -0.41 1.14
O -1.90 0.17 0.41
H -0.52 2.57 3.31
H -2.97 1.63 -1.57
H -0.49 2.93 -0.75
H 2.24 1.97 1.41
C -2.05 1.09 -1.82
H -3.19 -2.17 -1.63
S 2.54 -0.85 1.97
C -1.21 0.96 -0.56
H -3.07 -0.20 -3.23
H -1.51 1.68 -2.56
C 2.75 -1.59 0.39
C -0.89 2.31 0.06
C -2.14 -1.15 -0.06
H -1.83 2.77 0.37
H -4.01 -0.74 -1.01
C -2.40 -0.29 -2.37
C 1.37 1.49 0.95
H 4.53 -2.64 1.02
C 0.11 2.33 1.22
H -1.46 1.39 2.40
C -3.03 -1.14 -1.28
N 1.89 -1.34 -0.60
H -0.02 -0.14 3.54
C 3.20 -2.82 -1.93
H -0.28 0.44 -0.82
C 2.13 -1.97 -1.76
C -0.46 1.79 2.56
H 3.38 -3.31 -2.88
H -1.18 -1.63 -0.29
C 3.84 -2.45 0.21
H 0.40 3.38 1.35
H 1.28 1.05 3.65
H 1.58 1.35 -0.10

Harmonic vibrations (cm^-1): 25, 37, 40, 58, 71, 94, 136, 162, 170, 205, 237, 244, 265, 280, 328, 351, 393, 411, 424, 455, 462, 483, 485, 494, 543, 584, 627, 660, 762, 776, 779, 818, 824, 837, 846, 847, 875, 882, 927, 946, 947, 950, 960, 967, 979, 998, 1009, 1021, 1053, 1058, 1066, 1072, 1087, 1115, 1132, 1137, 1154, 1160, 1183, 1189, 1200, 1206, 1219, 1238, 1246, 1255, 1271, 1286, 1295, 1308, 1316, 1323, 1334, 1342, 1347, 1361, 1364, 1374, 1386, 1390, 1400, 1415, 1425, 1435, 1471, 1480, 1487, 1491, 1492, 1496, 1498, 1510, 1514, 1557, 1610, 2971, 2974, 3016, 3018, 3028, 3033, 3036, 3041, 3054, 3064, 3073, 3078, 3082, 3088, 3101, 3102, 3105, 3122, 3132, 3172, 3173, 3200
Zero-point energy: 223.1 kcal/mol
Entropy at 298.15 K (vibrations below 60 cm^-1 counted as 60): 560.3 J/(mol K)
Rotational constants (GHz): 0.449, 0.269, 0.195

c1cnc2[nH]ccc2c1, C7H6N2:

15
c1cnc2[nH]ccc2c1
C -0.67 -0.40 2.22
H 2.46 0.68 -0.42
H -1.04 -0.60 3.21
H 1.58 0.70 -2.76
C 0.53 0.10 0.39
N -1.29 -0.21 -1.24
C -0.79 -0.21 -0.01
N -1.50 -0.51 1.13
H 1.43 0.12 2.46
C -0.40 0.12 -2.18
H -0.77 0.13 -3.19
C 1.42 0.44 -0.63
C 0.58 -0.03 1.81
H -2.47 -0.76 1.13
C 0.94 0.44 -1.93

Harmonic vibrations (cm^-1): 220, 240, 419, 427, 460, 558, 593, 619, 633, 732, 771, 788, 812, 876, 903, 910, 952, 983, 1056, 1086, 1107, 1134, 1225, 1270, 1315, 1339, 1376, 1454, 1457, 1530, 1547, 1625, 1651, 3178, 3190, 3211, 3254, 3272, 3687
Zero-point energy: 74.1 kcal/mol
Entropy at 298.15 K (vibrations below 60 cm^-1 counted as 60): 328.1 J/(mol K)
Rotational constants (GHz): 3.961, 1.714, 1.196